## Computed reaction thermochemistry (isolated molecules, 298.15 K, ±0.5 kcal/mol)

reaction: type, ΔH (kcal/mol), Gibbs energy of reaction (kcal/mol), log10 K
O=CCC=CBr + CO (methanol) ⇌ COC(O)CC=CBr: addition of methanol to the carbonyl group, -12.6, 0.2, -0.2
O=CCC=CBr + CN (methylamine) ⇌ CN=CCC=CBr + O (water): imine formation with methylamine, -4.1, -2.9, 2.1
O=CCC=CBr + Br (hydrogen bromide) ⇌ O=CCCC(Br)Br: addition of hydrogen bromide to the C=C bond, -15.5, -4.3, 3.1
O=CCC=CBr + OO (hydrogen peroxide) ⇌ O=C(O)CC=CBr + O (water): oxidation of the C(=O)-H group with hydrogen peroxide, -88.5, -87.3, 64.0
O=CCC=CBr + C=CC=C (1,3-butadiene) ⇌ O=CCC1CC=CCC1Br: Diels-Alder reaction with 1,3-butadiene, -43.7, -28.3, 20.7
O=CCC=CBr + BrBr (bromine) ⇌ O=CCC(Br)C(Br)Br: addition of bromine to the C=C bond, -24.6, -12.8, 9.4
O=CCC=CBr + NO (hydroxylamine) ⇌ ON=CCC=CBr + O (water): oxime formation, -12.3, -10.6, 7.8
O=CCC=CBr + Cl (hydrogen chloride) ⇌ O=CCC(Cl)CBr: addition of hydrogen chloride to the C=C bond, -15.8, -4.9, 3.6